## Computed bonds broken and formed (gas phase, 298.15 K, bond dissociation enthalpies in kcal/mol, ±0.6 kcal/mol)

COC(=O)CNc1cccc(C(=O)O)c1 + hydrogen, [H][H] -> COC(=O)CN + benzoic acid, O=C(O)c1ccccc1
Broken: N-C in COC(=O)CNc1cccc(C(=O)O)c1 101.8, H-H in hydrogen, [H][H] 104.1
Formed: N-H in COC(=O)CN 100.6, C-H in benzoic acid, O=C(O)c1ccccc1 113.0
ΔH = 205.9 - 213.6 = -7.7 kcal/mol